Relaxed molecules, calculated positions (Å). Atoms in the order of the SMILES, hydrogens last

# C=CO[C@@H](C=O)/C=C\C(C)=O

atom  x (Å)   y (Å)   z (Å)
C1    -0.925  -1.176  2.572
C2    0.332   -1.617  2.547
O3    1.319   -1.267  1.681
C4    0.977   -0.298  0.701
C5    2.321   0.219   0.188
O6    2.537   0.552   -0.944
C7    0.139   -0.891  -0.384
C8    -0.537  -0.213  -1.319
C9    -0.637  1.267   -1.377
C10   -1.321  1.832   -2.591
O11   -0.206  1.983   -0.492
H12   -1.323  -0.466  1.864
H13   -1.579  -1.550  3.342
H14   0.704   -2.340  3.259
H15   0.482   0.559   1.167
H16   3.089   0.272   0.977
H17   0.148   -1.974  -0.418
H18   -1.055  -0.767  -2.091
H19   -0.786  1.519   -3.489
H20   -1.347  2.915   -2.532
H21   -2.334  1.437   -2.665

Bonds of each atom but hydrogen, with their lengths:
C1: C2 1.332, H12 1.079, H13 1.077
C2: C1 1.332, O3 1.359, H14 1.081
O3: C2 1.359, C4 1.420
C4: O3 1.420, C5 1.529, C7 1.494, H15 1.094
C5: C4 1.529, O6 1.200, H16 1.102
O6: C5 1.200
C7: C4 1.494, C8 1.338, H17 1.084
C8: C7 1.338, C9 1.485, H18 1.082
C9: C8 1.485, C10 1.504, O11 1.217
C10: C9 1.504, H19 1.091, H20 1.085, H21 1.090
O11: C9 1.217

Double bonds: C1=C2, C5=O6, C7=C8, C9=O11

# Sc1cccc(-c2cccs2)c1

atom  x (Å)   y (Å)   z (Å)
S1    -2.646  -2.608  1.897
C2    -1.151  -1.944  1.239
C3    -0.002  -2.729  1.319
C4    1.195   -2.248  0.802
C5    1.260   -0.993  0.215
C6    0.111   -0.202  0.123
C7    0.173   1.118   -0.512
C8    1.045   1.551   -1.480
C9    0.815   2.896   -1.874
C10   -0.225  3.466   -1.199
S11   -0.924  2.375   -0.081
C12   -1.092  -0.689  0.638
H13   -3.395  -1.520  1.697
H14   -0.043  -3.705  1.785
H15   2.087   -2.855  0.873
H16   2.202   -0.616  -0.156
H17   1.804   0.918   -1.912
H18   1.391   3.411   -2.627
H19   -0.614  4.465   -1.294
H20   -1.990  -0.092  0.549

Bonds of each atom but hydrogen, with their lengths:
S1: C2 1.763, H13 1.336
C2: S1 1.763, C3 1.394, C12 1.393
C3: C2 1.394, C4 1.390, H14 1.082
C4: C3 1.390, C5 1.387, H15 1.081
C5: C4 1.387, C6 1.398, H16 1.080
C6: C5 1.398, C7 1.466, C12 1.396
C7: C6 1.466, C8 1.373, S11 1.723
C8: C7 1.373, C9 1.420, H17 1.079
C9: C8 1.420, C10 1.365, H18 1.079
C10: C9 1.365, S11 1.711, H19 1.076
S11: C7 1.723, C10 1.711
C12: C2 1.393, C6 1.396, H20 1.082

Aromatic bonds: C2:C3, C2:C12, C3:C4, C4:C5, C5:C6, C6:C12, C7:C8, C7:S11, C8:C9, C9:C10, C10:S11